Computed tautomeric equilibria (gas phase, 298.15 K, from a machine-learned potential, ±0.02 eV)

tautomer A	tautomer B	ΔH (A to B) (eV)	ΔG (A to B) (eV)
C=C(O)NC1=C(O)OCC1CN	CC(=O)NC1C(=O)OCC1CN	-2.150	-2.143
CC(=O)NC1=C(O)OCC1CN	CC(=O)NC1C(=O)OCC1CN	-0.751	-0.792
CC(O)=NC1C(=O)OCC1CN	CC(=O)NC1C(=O)OCC1CN	-0.489	-0.521
CC(O)=NC1=C(O)OCC1CN	CC(=O)NC1C(=O)OCC1CN	-1.533	-1.543
C=C(O)NC1COC(=O)C1C#N	CC(=O)NC1COC(=O)C1C#N	-1.064	-1.095
CC(=O)NC1COC(O)=C1C#N	CC(=O)NC1COC(=O)C1C#N	-0.544	-0.515
C=C(O)NC1COC(O)=C1C#N	CC(=O)NC1COC(=O)C1C#N	-1.632	-1.648
CC(O)=NC1COC(O)=C1C#N	CC(=O)NC1COC(=O)C1C#N	-1.088	-1.084
CC(=O)NC1COC(O)C1=S	CC(=O)NC1COC(=O)C1S	-0.971	-1.007
C=C(O)NC1COC(O)C1=S	CC(=O)NC1COC(=O)C1S	-2.155	-2.178
CC(O)=NC1COC(O)C1=S	CC(=O)NC1COC(=O)C1S	-1.644	-1.645
C=C(O)NC1=C(S)C(O)OC1	CC(=O)NC1COC(=O)C1S	-1.891	-1.877
C=C(O)OC1=C(O)OCC1Cc1ccccc1	CC(=O)OC1C(=O)OCC1Cc1ccccc1	-2.289	-2.233
CC(=O)OC1=C(O)OCC1Cc1ccccc1	CC(=O)OC1C(=O)OCC1Cc1ccccc1	-0.970	-0.966
C=C(O)OC1C(=O)OCC1Cc1ccccc1	CC(=O)OC1C(=O)OCC1Cc1ccccc1	-1.028	-1.054
C=C(O)OC1=C(O)OCC1	CC(=O)OC1CCOC1=O	-2.232	-2.273
C=C(O)OC1CCOC1=O	CC(=O)OC1CCOC1=O	-1.054	-1.120
CC(=O)OC1=C(O)OCC1	CC(=O)OC1CCOC1=O	-1.074	-1.087
CC(=O)OC1COC(O)=C1C(F)(F)F	CC(=O)OC1COC(=O)C1C(F)(F)F	-0.714	-0.706
C=C(O)OC1COC(=O)C1C(F)(F)F	CC(=O)OC1COC(=O)C1C(F)(F)F	-1.138	-1.170
C=C(O)OC1COC(O)=C1C(F)(F)F	CC(=O)OC1COC(=O)C1C(F)(F)F	-1.854	-1.879